**Deprotonation enthalpies, computed (isolated molecules, 298.15 K, ±0.5 kcal/mol)**

OB(O)c1c[nH]nn1

ion formed,atom,deprotonation enthalpy (kcal/mol)
OB(O)c1c[n-]nn1,N,335.8
[O-]B(O)c1c[nH]nn1,O,356.5

OB(O)c1cccnn1

ion formed,atom,deprotonation enthalpy (kcal/mol)
[O-]B(O)c1cccnn1,O,343.4

OB(O)c1ccncc1

ion formed,atom,deprotonation enthalpy (kcal/mol)
[O-]B(O)c1ccncc1,O,344.6